## Geometry and vibrations (calculated, isolated molecules, Å, at the energy minimum)

### CCO[C@]12CCCC[C@]1(C(F)(F)F)[C@@H](OC(F)(F)F)C[C@H](Cl)C2, C14H19ClF6O2

42
C14H19ClF6O2
C 1.55 -2.04 0.05
C -0.60 1.42 -1.71
H 2.06 3.72 1.77
H 1.32 -2.86 -0.62
H 1.20 -0.51 -2.46
F -1.06 -3.83 2.90
F 0.83 -2.81 3.01
H 0.59 3.13 -0.14
H -0.89 0.93 -2.63
C -2.70 0.83 -0.40
C 2.34 -0.98 -0.72
C -1.15 -1.67 -1.47
C 0.21 0.47 -0.83
F -1.95 -2.62 -0.99
F -0.99 -1.70 3.17
H 0.05 2.25 -2.00
C -1.83 1.95 -0.96
H 2.09 0.85 -1.82
F -0.16 -2.31 -2.13
H -2.53 -1.02 0.71
H 0.62 2.86 2.33
H -1.49 2.58 -0.13
H 3.04 -1.48 -1.38
C 1.54 2.77 1.75
O -0.47 -2.63 1.21
C -0.66 -0.74 -0.34
C -1.89 -0.19 0.40
H 2.14 2.27 -0.25
C -0.42 -2.73 2.54
H 0.48 -0.80 1.45
H -3.23 0.33 -1.22
H 2.17 2.02 2.22
O 0.54 1.12 0.40
C 0.25 -1.51 0.65
C 1.48 -0.01 -1.53
F -1.85 -1.03 -2.41
Cl 3.42 -0.09 0.43
H -2.41 2.58 -1.63
C 1.22 2.37 0.33
H -3.46 1.25 0.25
H 2.17 -2.43 0.86
H -1.53 0.28 1.31

Harmonic vibrations (cm^-1): 18, 38, 53, 65, 79, 86, 115, 142, 162, 174, 176, 198, 205, 219, 240, 269, 279, 291, 314, 315, 332, 364, 386, 402, 416, 429, 437, 466, 471, 501, 531, 540, 562, 587, 609, 625, 629, 644, 656, 693, 732, 762, 806, 813, 828, 862, 866, 890, 904, 922, 934, 953, 982, 1009, 1021, 1040, 1073, 1080, 1096, 1106, 1129, 1140, 1144, 1152, 1165, 1175, 1181, 1185, 1189, 1202, 1207, 1222, 1254, 1268, 1275, 1292, 1301, 1311, 1318, 1321, 1331, 1348, 1370, 1376, 1384, 1388, 1393, 1402, 1403, 1418, 1431, 1439, 1486, 1489, 1492, 1498, 1506, 1508, 1511, 1520, 1531, 3027, 3045, 3048, 3058, 3060, 3068, 3075, 3078, 3086, 3093, 3109, 3109, 3114, 3127, 3127, 3130, 3132, 3139, 3147
Zero-point energy: 872.3 kJ/mol
Entropy at 298.15 K (vibrations below 60 cm^-1 counted as 60): 624.5 J/(mol K)
Rotational constants (GHz): 0.277, 0.241, 0.192

### CC(C)C[C@H](N=O)c1ccc(C#N)cc1, C12H14N2O

29
C12H14N2O
H 0.76 -1.04 -0.92
C 0.31 -0.27 3.52
H -0.93 -2.49 -2.21
C -0.33 -0.48 2.31
H 0.15 -0.94 4.35
H -1.55 -0.66 0.03
H 0.19 -0.78 -4.60
C -0.81 0.13 -0.08
C -0.11 0.38 1.23
N 2.37 1.22 5.93
H -1.03 0.49 -2.86
C 1.84 1.04 4.92
C 0.74 1.47 1.39
C -1.44 -1.58 -2.56
C 1.17 0.82 3.67
C 0.62 -0.63 -3.61
C 1.38 1.70 2.60
H 1.30 0.22 -3.66
C 0.17 -0.16 -1.21
H -2.29 -1.40 -1.91
H 0.90 2.16 0.57
H -1.00 -1.32 2.20
H 1.21 -1.52 -3.36
H -1.82 -1.78 -3.56
C -0.47 -0.41 -2.58
H 2.04 2.54 2.73
H 0.88 0.67 -1.28
N -1.54 1.39 -0.45
O -2.72 1.23 -0.58

Harmonic vibrations (cm^-1): 31, 37, 53, 73, 82, 116, 139, 196, 204, 235, 258, 268, 314, 330, 397, 407, 417, 457, 477, 500, 551, 561, 578, 654, 743, 753, 809, 838, 849, 855, 882, 935, 953, 975, 979, 991, 993, 1040, 1051, 1125, 1157, 1165, 1199, 1205, 1219, 1224, 1254, 1290, 1311, 1326, 1342, 1367, 1380, 1397, 1409, 1425, 1446, 1474, 1495, 1502, 1512, 1521, 1546, 1590, 1612, 1660, 2281, 3024, 3027, 3028, 3035, 3070, 3084, 3100, 3105, 3115, 3118, 3187, 3198, 3212, 3214
Zero-point energy: 621.6 kJ/mol
Entropy at 298.15 K (vibrations below 60 cm^-1 counted as 60): 516.1 J/(mol K)
Rotational constants (GHz): 1.412, 0.259, 0.248